Bond strengths (computed, isolated molecules, 298.15 K, ±0.5 kcal/mol)

CC(=O)C=C[N+](=O)[O-]:

{"bond": "C-N", "radicals_formed": "[CH]=CC(C)=O + O=[N+][O-]", "bond_dissociation_enthalpy_kcal_per_mol": 67.9}
{"bond": "C-C", "radicals_formed": "[CH3] + O=[C]C=C[N+](=O)[O-]", "bond_dissociation_enthalpy_kcal_per_mol": 77.5}
{"bond": "C-H", "radicals_formed": "[CH2]C(=O)C=C[N+](=O)[O-] + [H]", "bond_dissociation_enthalpy_kcal_per_mol": 95.4}
{"bond": "C-C", "radicals_formed": "C[C]=O + [CH]=C[N+](=O)[O-]", "bond_dissociation_enthalpy_kcal_per_mol": 95.6}
{"bond": "C-H", "radicals_formed": "CC(=O)[C]=C[N+](=O)[O-] + [H]", "bond_dissociation_enthalpy_kcal_per_mol": 110.5}
{"bond": "C-H", "radicals_formed": "CC(=O)C=[C][N+](=O)[O-] + [H]", "bond_dissociation_enthalpy_kcal_per_mol": 116.2}

CN(C)C(N)C(=O)NCBr:

{"bond": "C-Br", "radicals_formed": "[CH2]NC(=O)C(N)N(C)C + [Br]", "bond_dissociation_enthalpy_kcal_per_mol": 64.7}
{"bond": "C-N", "radicals_formed": "C[N]C + N[CH]C(=O)NCBr", "bond_dissociation_enthalpy_kcal_per_mol": 71.1}
{"bond": "C-N", "radicals_formed": "CN(C)[CH]C(=O)NCBr + [NH2]", "bond_dissociation_enthalpy_kcal_per_mol": 76.4}
{"bond": "C-N", "radicals_formed": "[CH3] + C[N]C(N)C(=O)NCBr", "bond_dissociation_enthalpy_kcal_per_mol": 81.0}
{"bond": "C-H", "radicals_formed": "CN(C)[C](N)C(=O)NCBr + [H]", "bond_dissociation_enthalpy_kcal_per_mol": 82.4}
{"bond": "C-C", "radicals_formed": "CN(C)[CH]N + O=[C]NCBr", "bond_dissociation_enthalpy_kcal_per_mol": 85.6}
{"bond": "C-H", "radicals_formed": "[CH2]N(C)C(N)C(=O)NCBr + [H]", "bond_dissociation_enthalpy_kcal_per_mol": 93.8}
{"bond": "C-H", "radicals_formed": "CN(C)C(N)C(=O)N[CH]Br + [H]", "bond_dissociation_enthalpy_kcal_per_mol": 96.3}
{"bond": "C-N", "radicals_formed": "CN(C)C(N)C([NH])=O + [CH2]Br", "bond_dissociation_enthalpy_kcal_per_mol": 99.6}
{"bond": "C-N", "radicals_formed": "CN(C)C(N)[C]=O + [NH]CBr", "bond_dissociation_enthalpy_kcal_per_mol": 100.9}
{"bond": "N-H", "radicals_formed": "CN(C)C([NH])C(=O)NCBr + [H]", "bond_dissociation_enthalpy_kcal_per_mol": 101.7}
{"bond": "N-H", "radicals_formed": "CN(C)C(N)C(=O)[N]CBr + [H]", "bond_dissociation_enthalpy_kcal_per_mol": 112.9}

C#CC(O)C(=O)CCc1ccccc1:

{"bond": "C-C", "radicals_formed": "C#C[CH]O + O=[C]CCc1ccccc1", "bond_dissociation_enthalpy_kcal_per_mol": 69.2}
{"bond": "C-H", "radicals_formed": "C#C[C](O)C(=O)CCc1ccccc1 + [H]", "bond_dissociation_enthalpy_kcal_per_mol": 72.5}
{"bond": "C-C", "radicals_formed": "C#CC(O)C([CH2])=O + [CH2]c1ccccc1", "bond_dissociation_enthalpy_kcal_per_mol": 72.6}
{"bond": "C-O", "radicals_formed": "C#C[CH]C(=O)CCc1ccccc1 + [OH]", "bond_dissociation_enthalpy_kcal_per_mol": 78.6}
{"bond": "C-H", "radicals_formed": "C#CC(O)C(=O)C[CH]c1ccccc1 + [H]", "bond_dissociation_enthalpy_kcal_per_mol": 88.4}
{"bond": "C-C", "radicals_formed": "C#CC(O)[C]=O + [CH2]Cc1ccccc1", "bond_dissociation_enthalpy_kcal_per_mol": 89.3}
{"bond": "C-H", "radicals_formed": "C#CC(O)C(=O)[CH]Cc1ccccc1 + [H]", "bond_dissociation_enthalpy_kcal_per_mol": 92.5}
{"bond": "C-C", "radicals_formed": "[C]#C + O=C([CH]O)CCc1ccccc1", "bond_dissociation_enthalpy_kcal_per_mol": 102.9}
{"bond": "C-C", "radicals_formed": "C#CC(O)C(=O)C[CH2] + [c]1ccccc1", "bond_dissociation_enthalpy_kcal_per_mol": 103.6}
{"bond": "O-H", "radicals_formed": "C#CC([O])C(=O)CCc1ccccc1 + [H]", "bond_dissociation_enthalpy_kcal_per_mol": 108.2}
{"bond": "C-H", "radicals_formed": "C#CC(O)C(=O)CCc1[c]cccc1 + [H]", "bond_dissociation_enthalpy_kcal_per_mol": 112.3}
{"bond": "C-H", "radicals_formed": "C#CC(O)C(=O)CCc1c[c]ccc1 + [H]", "bond_dissociation_enthalpy_kcal_per_mol": 112.5}
{"bond": "C-H", "radicals_formed": "C#CC(O)C(=O)CCc1cc[c]cc1 + [H]", "bond_dissociation_enthalpy_kcal_per_mol": 113.1}
{"bond": "C-H", "radicals_formed": "[C]#CC(O)C(=O)CCc1ccccc1 + [H]", "bond_dissociation_enthalpy_kcal_per_mol": 132.9}